# Proton affinities, computed (isolated molecules, 298.15 K, from a machine-learned potential, ±0.02 eV)

## CCc1nc([N+](=O)[O-])c[nH]1

ion formed: atom; proton affinity (eV)
CCc1[nH]cc([N+](=O)[O-])[nH+]1: N; 9.411

## CN(C)c1c[nH]c(Br)n1

CN(C)c1c[nH]c(Br)[nH+]1: N; 9.801
C[NH+](C)c1c[nH]c(Br)n1: N; 9.707

## CN(C)c1c[nH]c(C(=O)O)n1

CN(C)c1c[nH]c(C(=O)O)[nH+]1: N; 9.755
C[NH+](C)c1c[nH]c(C(=O)O)n1: N; 9.554
CN(C)c1c[nH]c(C(O)=[OH+])n1: O; 9.018
CN(C)c1c[nH]c(C(=O)[OH2+])n1: O; 8.066

## CN(C)c1c[nH]c(C(F)(F)F)n1

CN(C)c1c[nH]c(C(F)(F)F)[nH+]1: N; 9.559
C[NH+](C)c1c[nH]c(C(F)(F)F)n1: N; 9.538